Tautomeric equilibria (computed, isolated molecules, 298.15 K, ±0.014 eV):

tautomer A: tautomer B, ΔH (A to B) (eV), ΔG (A to B) (eV)
O=C(O)C(O)=CCO: O=C(O)C(=O)CCO, -0.219, -0.221
O=C(O)C(O)=C[SiH3]: O=C(O)C(=O)C[SiH3], -0.210, -0.215
OB(O)C=C(O)O: O=C(O)CB(O)O, -0.747, -0.766
O=C(O)C=C(O)CF: O=C(O)CC(=O)CF, 0.111, 0.063
O=C(O)CC(O)=CF: O=C(O)CC(=O)CF, -0.415, -0.438
OC(O)=CC(O)=CF: O=C(O)CC(=O)CF, -1.128, -1.151
O=C(C=C(O)O)CF: O=C(O)CC(=O)CF, -0.171, -0.221
O=C(O)C=C(O)F: O=C(O)CC(=O)F, -0.290, -0.359
O=C(F)C=C(O)O: O=C(O)CC(=O)F, -0.254, -0.318
OC(O)=C[SiH3]: O=C(O)C[SiH3], -0.902, -0.913
OC(=S)CBr: O=C(S)CBr, -0.171, -0.186
OC(S)=CBr: O=C(S)CBr, -0.617, -0.624
OC(=S)CC(F)F: O=C(S)CC(F)F, -0.170, -0.189
OC(S)=CC(F)F: O=C(S)CC(F)F, -0.763, -0.760
OC(S)=CC1CO1: O=C(S)CC1CO1, -0.563, -0.572
OC(=S)CC1CO1: O=C(S)CC1CO1, -0.189, -0.188
OC(=S)Cc1cccs1: O=C(S)Cc1cccs1, -0.189, -0.204
OC(S)=Cc1cccs1: O=C(S)Cc1cccs1, -0.567, -0.566
OC([SiH3])=C[SiH3]: O=C([SiH3])C[SiH3], -0.264, -0.275
O=CC(O)=CCl: O=CC(=O)CCl, 0.059, 0.016